**Computed tautomeric equilibria (isolated molecules, 298.15 K, ±0.5 kcal/mol)**

tautomer A: tautomer B, ΔH (A to B) (kcal/mol), ΔG (A to B) (kcal/mol)
Nc1ccc(P(=O)(O)O)o1: N=C1CC=C(P(=O)(O)O)O1, 6.7, 6.2